**Deprotonation enthalpies of CC(=O)NC1COC(C(F)(F)F)C1 (computed, isolated molecules, 298.15 K, ±2 kJ/mol)**

ion formed: atom; deprotonation enthalpy (kJ/mol)
- CC(=O)[N-]C1COC(C(F)(F)F)C1: N; 1456.0
- [CH2-]C(=O)NC1COC(C(F)(F)F)C1: C; 1543.3